Computed tautomers (gas phase, 298.15 K, ±1.7 kJ/mol):

tautomer A: tautomer B; ΔH (A to B) (kJ/mol); ΔG (A to B) (kJ/mol)
NCc1cnccc1N: N=c1cc[nH]cc1CN; 67.3; 65.7
NCc1cnccc1O: NCC1C=NC=CC1=O; 103.3; 98.4
NCc1cnccc1O: NCc1c[nH]ccc1=O; 25.8; 23.0
Nc1ccncc1C=O: N=c1cc[nH]cc1C=O; 79.9; 80.2
Nc1ccncc1C=O: N=C1C=CN=CC1C=O; 159.9; 156.7
Nc1ccncc1F: N=c1cc[nH]cc1F; 78.8; 78.0
Nc1ccncc1N: N=c1cc[nH]cc1N; 56.2; 56.0
Nc1ccncc1[N+](=O)[O-]: N=C1C=CN=CC1[N+](=O)[O-]; 148.5; 146.5
Nc1ccncc1[N+](=O)[O-]: N=c1cc[nH]cc1[N+](=O)[O-]; 75.1; 76.0